Isomers (calculated, gas phase, 298.15 K)

C19H18FNO3 (±0.015 eV):

isomer: relative enthalpy (eV)
- C[C@@H]1CCc2ccccc2[C@@H]1C(=O)Oc1cc(F)ccc1C(N)=O: 0.000
- C[C@@H]1CCc2ccccc2[C@H]1C(=O)Oc1cc(F)ccc1C(N)=O: 0.032

C9H16N10OS (±0.04 eV):

- COc1nsc(N[C@@H](N)c2nc(N(C)C)nnc2NN)n1: 0.000
- CNC[C@@H](NN)c1nnnn1C[C@H](C(C)=O)c1nnns1: 2.005

C9H8N2S (±0.02 eV):

- Nc1ccc2ccc(S)nc2c1: 0.000
- Nc1cccnc1-c1cccs1: 0.525
- Nc1ccc(-c2ccncc2)s1: 0.730
- c1ccc(Sc2ccn[nH]2)cc1: 1.131

C18H14N2S (±0.013 eV):

- C#C[C@@H]1C[C@@H](/C=C/c2ccc3ccc(C#N)cc3n2)CS1: 0.000
- C#C[C@@H]1C[C@H](/C=C/c2ccc3ccc(C#N)cc3n2)CS1: 0.018
- C#C[C@@H]1C[C@H](/C=C\c2ccc3ccc(C#N)cc3n2)CS1: 0.072
- C#C[C@@H]1C[C@@H](/C=C\c2ccc3ccc(C#N)cc3n2)CS1: 0.083

C8H12S (±0.008 eV):

- CS[C@H]1[C@@H]2[C@@H](C3CC3)[C@H]12: 0.000
- CS[C@@H]1[C@@H]2[C@H](C3CC3)[C@H]12: 0.164

C7H8ClF3O (±0.01 eV):

- O=C1CC[C@@H](C(F)(F)F)C[C@@H]1Cl: 0.000
- O=C1CC[C@@H](C(F)(F)F)C[C@H]1Cl: 0.072

C11H9F3N2O4 (±0.04 eV):

- CC(C)c1nc(C(=O)Oc2cnco2)c(C(F)(F)F)o1: 0.000
- CC(=O)c1cc(OC(F)(F)F)ccc1C(=O)N/C=N\O: 0.169
- CCc1cc(O)ccc1N(OC#C[N+](=O)[O-])C(F)(F)F: 6.467

C14H20Si (±0.011 eV):

- C=C(C)/C=C/c1cccc([Si](C)(C)C)c1: 0.000
- C=C(C)/C=C\c1cccc([Si](C)(C)C)c1: 0.230